Enthalpies of isomers, calculated (isolated molecules, 298.15 K)

**C8H9NO2 (±0.2 kcal/mol)**

isomer: ΔH relative to the lowest isomer listed (kcal/mol)
C#C/C=C\[C@H](C=O)NC(C)=O: 0.0
C#C/C=C/[C@H](C=O)NC(C)=O: 2.8

**C13H17N9 (±0.9 kcal/mol)**

CN(c1ccccc1)[C@H](CCc1nc(N)n[nH]1)c1nn[nH]n1: 0.0
Cc1cnnnc1N[C@](C#N)(c1cnc(N)nn1)C(C)(C)C: 25.9

**C14H19F2N5O (±0.3 kcal/mol)**

C=C[C@]1(C(F)F)CCO[C@H](C[C@@H](N)[C@H](C#N)n2nccn2)C1: 0.0
C=C[C@]1(C(F)F)CCO[C@H](C[C@@H](N)[C@@H](C#N)n2nccn2)C1: 0.3
C=C[C@]1(C(F)F)CCO[C@H](C[C@H](N)[C@@H](C#N)n2nccn2)C1: 0.5

**C13H16F6O2S (±0.3 kcal/mol)**

FC(F)(F)[C@H]1COC[C@H](O[C@]23CCS[C@H]2C[C@@H]3C(F)(F)F)C1: 0.0
FC(F)(F)[C@H]1COC[C@H](O[C@]23CCS[C@H]2C[C@H]3C(F)(F)F)C1: 0.7

**C5H9FO2Si (±0.19 kcal/mol)**

O=C(/C=C/CF)OC[SiH3]: 0.0
O=C(/C=C\CF)OC[SiH3]: 0.7

**C13H11NO4 (±0.3 kcal/mol)**

O=[N+]([O-])c1ccc(/C=C(\O)Cc2ccco2)cc1: 0.0
O=[N+]([O-])c1ccc(/C=C(/O)Cc2ccco2)cc1: 2.6

**C9H13NO2 (±0.2 kcal/mol)**

CC(=O)O/C=C/C=C/C=C/CN: 0.0
CC(=O)O/C=C/C=C\C=C\CN: 1.4
CC(=O)O/C=C/C=C/C=C\CN: 1.6
CC(=O)O/C=C/C=C\C=C/CN: 3.0

**C7H14BNO4S2 (±0.2 kcal/mol)**

CS[C@H]1[C@H](NC(=O)[C@H](O)SC)[C@@H]1B(O)O: 0.0
CS[C@H]1[C@H](NC(=O)[C@@H](O)SC)[C@@H]1B(O)O: 0.7
CS[C@H]1[C@H](NC(=O)[C@@H](O)SC)[C@H]1B(O)O: 1.6
CS[C@H]1[C@H](NC(=O)[C@H](O)SC)[C@H]1B(O)O: 2.5